Tautomeric equilibria (computed, gas phase, 298.15 K, from a machine-learned potential, ±0.6 kcal/mol)

| tautomer A | tautomer B | ΔH (A to B) (kcal/mol) | ΔG (A to B) (kcal/mol) |
| --- | --- | --- | --- |
| COC=C(O)C=CCO | COCC(=O)C=CCO | -4.5 | -4.9 |
| C=C(O)OC(O)C=CC(=O)c1ccc(OC)cc1 | COc1ccc(C(=O)C=CC(O)OC(C)=O)cc1 | -27.3 | -29.0 |
| COc1ccc(C(O)C=CC(O)=CCl)cc1 | COc1ccc(C(O)C=CC(=O)CCl)cc1 | -4.5 | -5.0 |
| C=c1ccc(=C(O)C=CCO)cc1 | Cc1ccc(C(=O)C=CCO)cc1 | -27.0 | -26.9 |
| C=C1C=CC(C(=O)C=CCO)C=C1 | Cc1ccc(C(=O)C=CCO)cc1 | -29.9 | -29.7 |